# Enthalpies of isomers, calculated (isolated molecules, 298.15 K)

## C12H14FO2P (±1.1 kJ/mol)

isomer	relative enthalpy (kJ/mol)
CP(C)[C@H]1COC(=O)[C@@H]1c1ccc(F)cc1	0.0
CP(C)[C@H]1COC(=O)[C@H]1c1ccc(F)cc1	8.6

## C12H13NO4 (±1.1 kJ/mol)

isomer	relative enthalpy (kJ/mol)
CC(=O)O[C@H](O)/C=C/C(=O)c1ccc(N)cc1	0.0
CC(=O)O[C@H](O)/C=C\C(=O)c1ccc(N)cc1	7.3

## C10H9NO (±2 kJ/mol)

isomer	relative enthalpy (kJ/mol)
N#Cc1ccc(CCC=O)cc1	0.0
C[C@H](C=O)c1ccc(C#N)cc1	0.2
N#C[C@H](C=O)Cc1ccccc1	19.9
CO/C=C/c1ccc(C#N)cc1	66.9
N#CCO/C=C/c1ccccc1	93.5
C#C[C@H](C=O)Cc1ccncc1	178.1
CC#CC[C@H](C#N)c1ccco1	206.1
C#CCC[C@H](C#N)c1ccco1	216.3

## C14H11NO (±1.1 kJ/mol)

isomer	relative enthalpy (kJ/mol)
N#Cc1ccc(C/C=C/c2ccco2)cc1	0.0
N#Cc1ccc(C/C=C\c2ccco2)cc1	5.8

## C10H16N2O5S (±1.2 kJ/mol)

isomer	relative enthalpy (kJ/mol)
CS(=O)(=O)[C@H]1OC[C@@H](CN)[C@H]2OC[C@@H](C#N)[C@H]2O1	0.0
CS(=O)(=O)[C@H]1OC[C@H](CN)[C@H]2OC[C@@H](C#N)[C@@H]2O1	4.0
CS(=O)(=O)[C@H]1OC[C@H](CN)[C@@H]2OC[C@H](C#N)[C@H]2O1	8.4
CS(=O)(=O)[C@H]1OC[C@H](CN)[C@@H]2OC[C@@H](C#N)[C@H]2O1	9.9

## C10H11F3O2 (±1 kJ/mol)

isomer	relative enthalpy (kJ/mol)
C=C/C=C(\C(=O)OC(F)(F)F)C1CCC1	0.0
C=C/C=C(/C(=O)OC(F)(F)F)C1CCC1	0.1